# Geometry, calculated (isolated molecules, Å, at the energy minimum)

## C[S@](=O)[C@H]1CC[C@@H](C(F)(F)F)C1, C7H11F3OS

23
C[S@](=O)[C@H]1CC[C@@H](C(F)(F)F)C1 C7H11F3OS
S 0.384 -2.155 -0.502
H -1.593 -1.206 0.360
H -0.725 -1.447 -2.514
H -0.272 -3.170 -2.520
H 1.828 0.470 0.970
H 1.092 1.268 2.363
H -1.682 -2.639 -1.566
C 0.880 0.727 1.444
F 1.833 2.292 -0.848
H -0.831 1.955 0.992
F 1.123 3.587 0.720
C -0.574 -0.828 0.282
F -0.052 3.309 -1.066
H 0.594 -1.373 2.057
O 0.212 -3.368 0.330
C 0.023 1.525 0.465
C -0.458 0.471 -0.540
C 0.035 -0.525 1.662
C 0.736 2.678 -0.184
H -1.390 0.747 -1.026
C -0.692 -2.363 -1.926
H 0.301 0.356 -1.320
H -0.770 -0.313 2.366

Rotational constants (GHz): 1.764, 0.421, 0.384

## C[S@](=O)[C@@H]1CC[C@@H](C(F)(F)F)C1, C7H11F3OS

23
C[S@](=O)[C@@H]1CC[C@@H](C(F)(F)F)C1 C7H11F3OS
H -0.392 2.340 -1.659
H 0.454 -0.078 1.705
H 0.911 1.169 -1.867
C 0.467 1.512 0.187
H -1.974 0.581 -1.153
H -1.383 -0.980 0.449
H 1.532 -0.330 0.323
H 1.424 2.023 0.294
C -0.530 -0.696 -0.167
S 0.106 -2.240 -0.880
H 0.921 -4.036 0.398
C 0.555 0.048 0.629
F -1.729 1.757 1.061
H -0.929 -0.264 -2.286
H -0.418 -3.212 1.240
H 1.225 -2.484 1.214
F -0.633 3.556 0.608
C -0.498 2.296 1.039
C 0.495 -3.072 0.663
C 0.029 1.414 -1.275
F -0.085 2.360 2.312
O 1.407 -1.904 -1.516
C -0.955 0.240 -1.320

Rotational constants (GHz): 1.801, 0.455, 0.423

## C[S@](=O)[C@H]1CC[C@H]([C@@H]2CO2)C1, C8H14O2S

25
C[S@](=O)[C@H]1CC[C@H]([C@@H]2CO2)C1 C8H14O2S
C 2.515 2.568 0.976
H 1.895 3.342 1.425
H 1.346 0.882 -1.069
C 0.291 1.015 0.808
H 0.578 -1.565 -0.259
H 3.543 2.672 1.310
H -1.471 -0.086 1.415
H 2.471 2.608 -0.111
H 0.037 2.070 -1.102
H -2.174 -1.963 -2.196
S 1.955 0.956 1.536
C 0.329 1.090 -0.730
H -1.633 0.291 -1.216
H -0.192 1.876 1.272
O 2.727 -0.051 0.762
H -1.262 -2.998 0.588
C -0.590 -0.035 -1.211
C -2.283 -2.532 -1.282
C -0.411 -1.114 -0.146
H -2.682 -3.532 -1.389
H -0.330 -0.374 -2.213
C -1.440 -2.207 -0.134
H 0.024 -0.825 1.992
O -2.810 -1.789 -0.177
C -0.433 -0.300 1.152

Rotational constants (GHz): 2.617, 0.487, 0.469

## C[S@](=O)[C@H]1CC[C@@H]([C@H]2CO2)C1, C8H14O2S

25
C[S@](=O)[C@H]1CC[C@@H]([C@H]2CO2)C1 C8H14O2S
C 2.897 0.431 -1.806
C 0.049 -0.728 -1.230
H -2.239 0.288 3.144
C -0.820 -0.588 1.708
H 0.750 -1.300 -0.618
O 2.235 0.200 0.730
O -1.597 -1.588 2.377
S 1.993 1.117 -0.415
H 3.953 0.529 -1.568
H -0.713 -0.399 3.904
H -2.504 0.237 0.743
H 0.173 -1.034 -2.267
C -1.362 -0.341 3.041
C -1.376 -0.932 -0.712
C 0.319 0.771 -1.028
H 2.662 0.994 -2.708
H -1.414 1.949 -0.474
H -1.588 -1.965 -0.443
C -1.467 0.012 0.491
H 0.241 1.337 -1.958
H 0.238 -0.818 1.631
H -2.097 -0.624 -1.471
H -0.252 1.806 0.836
C -0.718 1.266 0.010
H 2.637 -0.620 -1.917

Rotational constants (GHz): 1.788, 0.626, 0.555

## C[S@](=O)[C@H]1CC[C@H](CC(=O)O)C1, C8H14O3S

26
C[S@](=O)[C@H]1CC[C@H](CC(=O)O)C1 C8H14O3S
H 1.752 2.093 1.399
H -1.015 1.488 -1.018
C -1.080 -0.669 -0.803
C 0.741 2.136 0.986
H -1.910 0.957 0.414
H 0.163 0.120 1.427
H -1.417 -1.363 -0.030
H 2.117 -0.312 0.051
S 0.917 -2.611 -0.540
C 0.388 -0.983 -1.146
C 0.268 0.764 0.551
H -0.015 -3.474 -2.565
H 1.568 0.833 -1.170
H -1.247 -3.311 -1.267
H -1.737 -0.768 -1.666
H 0.582 -1.002 -2.220
H -0.300 4.341 3.026
O 0.472 -2.710 0.874
H -0.060 -4.638 -1.215
C -0.133 2.770 2.032
O -1.098 2.275 2.552
C 1.231 0.098 -0.435
C -1.051 0.742 -0.217
H 0.792 2.820 0.136
O 0.302 4.010 2.348
C -0.227 -3.604 -1.505

Rotational constants (GHz): 2.156, 0.351, 0.349

## C[S@](=O)[C@H]1CC[C@@H](CC(=O)O)C1, C8H14O3S

26
C[S@](=O)[C@H]1CC[C@@H](CC(=O)O)C1 C8H14O3S
H 1.639 -1.817 -0.798
C 0.314 -1.405 0.904
C -2.056 -1.263 3.089
H -3.063 -1.564 3.366
H -1.640 -0.605 3.850
H -0.049 0.373 2.154
H -0.163 1.871 0.302
O 1.634 2.935 -1.411
O -2.658 -1.345 0.524
H 1.850 0.568 -0.185
H 1.524 3.508 -3.601
H -1.148 0.728 -0.620
C -0.433 -0.097 1.248
C 1.356 2.177 -2.303
C 1.047 0.713 -2.158
C -0.270 0.825 0.028
H 1.836 0.168 -2.684
H -0.063 -1.570 -1.211
H -0.319 -2.282 1.032
H -1.432 -2.142 2.943
H 1.182 -1.510 1.554
O 1.302 2.569 -3.594
H 0.123 0.505 -2.701
C 0.747 -1.241 -0.555
S -2.203 -0.363 1.542
C 0.943 0.264 -0.715

Rotational constants (GHz): 1.934, 0.360, 0.348